# Vibrations (calculated, isolated molecules, harmonic)

## OB(O)/C=C\C=C/c1ccco1, C8H9BO3

Frequencies (harmonic, cm-1): 32, 36, 60, 94, 146, 192, 263, 279, 289, 435, 446, 509, 533, 579, 604, 642, 669, 694, 747, 764, 783, 789, 815, 843, 881, 900, 941, 999, 1014, 1030, 1039, 1041, 1061, 1106, 1182, 1211, 1242, 1285, 1317, 1323, 1400, 1425, 1436, 1463, 1529, 1584, 1641, 1670, 3110, 3172, 3197, 3215, 3258, 3270, 3292, 3852, 3899
Zero-point energy: 426 kJ/mol
Entropy at 298.15 K (vibrations below 60 cm^-1 counted as 60): 444.7 J/(mol K)
Rotational constants (GHz): 3.404, 0.345, 0.313

## CC(C)(C)CCCCCC(F)(F)F, C10H19F3

Frequencies (harmonic, cm-1): 20, 34, 54, 77, 87, 144, 147, 150, 181, 234, 268, 273, 279, 337, 344, 366, 377, 410, 411, 478, 504, 544, 573, 665, 738, 758, 763, 831, 855, 935, 939, 951, 952, 959, 1025, 1026, 1055, 1064, 1074, 1090, 1108, 1124, 1179, 1228, 1230, 1269, 1270, 1290, 1297, 1308, 1339, 1339, 1347, 1358, 1390, 1401, 1402, 1413, 1429, 1432, 1481, 1485, 1487, 1493, 1493, 1494, 1505, 1514, 1515, 1519, 1525, 3000, 3012, 3021, 3024, 3028, 3031, 3038, 3045, 3047, 3066, 3078, 3092, 3096, 3097, 3100, 3103, 3108, 3111, 3122
Zero-point energy: 735 kJ/mol
Entropy at 298.15 K (vibrations below 60 cm^-1 counted as 60): 520.6 J/(mol K)
Rotational constants (GHz): 2.250, 0.197, 0.196